## Bonds broken and formed, computed (gas phase, 298.15 K, bond dissociation enthalpies in kcal/mol, ±0.5 kcal/mol)

CP(C)CC(=O)Cl + hydrogen fluoride (F) → O=C(F)Cl + CP(C)C; broken C-C in CP(C)CC(=O)Cl 83.2, F-H in hydrogen fluoride (F) 136.3; formed C-F in O=C(F)Cl 112.5, C-H in CP(C)C 97.4; ΔH 219.5 - 209.9 = 9.6 kcal/mol